## Conformers, calculated (isolated molecules, atoms numbered as in the SMILES, hydrogens last, from a machine-learned potential, ±0.004 eV)

### Nc1ccc(C/C(=N\O)c2ccccc2)cc1

conformer: shape | relative energy (eV)
1: H18-N1-C2-C3 27°; C4-C5-C6-C7 -40°; C5-C6-C7-N8 96°; C7-N8-O9-H24 179°; C6-C7-C10-C11 17° | 0.000
2: H18-N1-C2-C3 28°; C4-C5-C6-C7 42°; C5-C6-C7-N8 -96°; C7-N8-O9-H24 -178°; C6-C7-C10-C11 162° | 0.000
3: H18-N1-C2-C3 -156°; C4-C5-C6-C7 86°; C5-C6-C7-N8 95°; C7-N8-O9-H24 178°; C6-C7-C10-C11 -37° | 0.033

### Nc1ccc(C/C(Cl)=N/O)cc1

1: H13-N1-C2-C3 -157°; C4-C5-C6-C7 69°; C5-C6-C7-Cl8 67°; C7-N9-O10-H19 180° | 0.000
2: H13-N1-C2-C3 27°; C4-C5-C6-C7 -111°; C5-C6-C7-Cl8 66°; C7-N9-O10-H19 0° | 0.047

### Nc1ccc(C/C(Cl)=N\O)cc1

1: H13-N1-C2-C3 -27°; C4-C5-C6-C7 80°; C5-C6-C7-Cl8 77°; C7-N9-O10-H19 -178° | 0.000
2: H13-N1-C2-C3 26°; C4-C5-C6-C7 -116°; C5-C6-C7-Cl8 75°; C7-N9-O10-H19 -178° | 0.001
3: H13-N1-C2-C3 27°; C4-C5-C6-C7 106°; C5-C6-C7-Cl8 -76°; C7-N9-O10-H19 177° | 0.003